Reaction enthalpies from bond strengths (calculated, isolated molecules, 298.15 K, bond dissociation enthalpies in kJ/mol, ±2 kJ/mol):

C#CC(=O)C(=O)CN + ammonia (N) -> NCC(N)=O + formylacetylene (C#CC=O): ΔH -41 kJ/mol
  broken: C-C in C#CC(=O)C(=O)CN 295, N-H in ammonia (N) 449
  formed: C-N in NCC(N)=O 416, C-H in formylacetylene (C#CC=O) 369